Calculated electron affinities of radicals (gas phase, 298.15 K, from a machine-learned potential, ±1.9 kJ/mol)

| radical | anion | electron affinity (kJ/mol) |
| --- | --- | --- |
| [C]#CCCP(=O)(O)O | [C-]#CCCP(=O)(O)O | 371.4 |
| C#CCCP([O])(=O)O | C#CCCP(=O)([O-])O | 422.2 |
| C=C(C)CP([O])(=O)O | C=C(C)CP(=O)([O-])O | 417.9 |
| C=CCP([O])(=O)O | C=CCP(=O)([O-])O | 414.5 |
| CC#CCP([O])(=O)O | CC#CCP(=O)([O-])O | 419.0 |
| CC(=O)CCP([O])(=O)O | CC(=O)CCP(=O)([O-])O | 411.8 |
| CC(=O)NCP([O])(=O)O | CC(=O)NCP(=O)([O-])O | 432.3 |
| CC(=O)OCP([O])(=O)O | CC(=O)OCP(=O)([O-])O | 428.1 |
| CC(C)CP([O])(=O)O | CC(C)CP(=O)([O-])O | 403.9 |